# Bond dissociation enthalpies (computed, isolated molecules, 298.15 K, some bonds left out, machine-learned potential, ±2 kJ/mol)

## CC(=O)Oc1cc[nH]n1

| bond | radicals formed | bond dissociation enthalpy (kJ/mol) |
| --- | --- | --- |
| C-C | [CH3] + O=[C]Oc1cc[nH]n1 | 393.2 |
| C-O | C[C]=O + [O]c1cc[nH]n1 | 313.1 |
| C-O | CC([O])=O + [c]1cc[nH]n1 | 435.0 |
| C-H | [CH2]C(=O)Oc1cc[nH]n1 + [H] | 411.2 |
| C-H | CC(=O)Oc1[c]c[nH]n1 + [H] | 507.5 |
| C-H | CC(=O)Oc1c[c][nH]n1 + [H] | 499.6 |
| N-H | CC(=O)OC1=N[N]C=C1 + [H] | 431.1 |

## CC(C)c1ncccc1S

| bond | radicals formed | bond dissociation enthalpy (kJ/mol) |
| --- | --- | --- |
| C-C | C[CH]C + Sc1[c]nccc1 | 407.2 |
| C-S | CC(C)c1[c]cccn1 + [SH] | 364.4 |
| C-H | [CH2]C(C)c1ncccc1S + [H] | 426.2 |
| C-H | C[C](C)c1ncccc1S + [H] | 377.2 |
| C-H | CC(C)c1n[c]ccc1S + [H] | 449.8 |
| C-H | CC(C)c1nc[c]cc1S + [H] | 473.9 |
| C-H | CC(C)c1ncc[c]c1S + [H] | 467.3 |
| S-H | CC(C)c1ncccc1[S] + [H] | 337.9 |

## CC(=O)C=CC#N

| bond | radicals formed | bond dissociation enthalpy (kJ/mol) |
| --- | --- | --- |
| C-C | [CH3] + N#CC=C[C]=O | 360.3 |
| C-C | C[C]=O + [CH]=CC#N | 404.5 |
| C-C | [CH]=CC(C)=O + [C]#N | 543.4 |
| C-H | [CH2]C(=O)C=CC#N + [H] | 407.1 |
| C-H | CC(=O)[C]=CC#N + [H] | 468.0 |
| C-H | CC(=O)C=[C]C#N + [H] | 441.7 |

## NC1CC(=O)N(CO)C1

| bond | radicals formed | bond dissociation enthalpy (kJ/mol) |
| --- | --- | --- |
| C-N | [NH2] + O=C1C[CH]CN1CO | 355.4 |
| C-N | NC1C[N]C(=O)C1 + [CH2]O | 401.4 |
| C-O | [CH2]N1CC(N)CC1=O + [OH] | 381.1 |
| N-H | [NH]C1CC(=O)N(CO)C1 + [H] | 422.4 |
| C-H | N[C]1CC(=O)N(CO)C1 + [H] | 382.7 |
| C-H | NC1[CH]C(=O)N(CO)C1 + [H] | 401.1 |
| C-H | NC1CC(=O)N([CH]O)C1 + [H] | 382.2 |
| O-H | NC1CC(=O)N(C[O])C1 + [H] | 447.1 |
| C-H | NC1[CH]N(CO)C(=O)C1 + [H] | 392.0 |